Calculated positions (Å), relaxed positions (Å), forces (eV/Å, ±0.009) and work on the way back, half of force times distance (eV), a distorted molecule. Atoms in the order of the SMILES, hydrogens last

**Nc1ccc(/C=C\C=N\Cc2ccccc2)cc1**

| atom | x (Å) | y (Å) | z (Å) | x0 (Å) | y0 (Å) | z0 (Å) | Fx (eV/Å) | Fy (eV/Å) | Fz (eV/Å) | work (eV) |
| --- | --- | --- | --- | --- | --- | --- | --- | --- | --- | --- |
| N1 | -4.788 | -2.768 | 1.518 | -4.788 | -2.768 | 1.518 | 0.012 | -0.016 | 0.010 | 0.000 |
| C2 | -4.151 | -1.738 | 0.830 | -4.151 | -1.738 | 0.830 | -0.025 | 0.014 | 0.006 | 0.000 |
| C3 | -4.865 | -0.608 | 0.421 | -4.865 | -0.608 | 0.421 | 0.017 | 0.001 | -0.003 | 0.000 |
| C4 | -4.244 | 0.383 | -0.321 | -4.244 | 0.383 | -0.321 | -0.013 | -0.010 | -0.005 | 0.000 |
| C5 | -2.891 | 0.300 | -0.665 | -2.891 | 0.300 | -0.665 | 0.042 | -0.034 | 0.022 | 0.000 |
| C6 | -2.279 | 1.377 | -1.450 | -2.279 | 1.377 | -1.450 | 0.034 | 0.079 | -0.069 | 0.000 |
| C7 | -1.025 | 1.858 | -1.348 | -1.025 | 1.858 | -1.348 | 0.737 | 1.832 | -1.642 | 0.000 |
| C8 | -0.056 | 1.485 | -0.329 | -0.056 | 1.485 | -0.329 | 0.064 | 0.091 | -0.081 | 0.000 |
| N9 | 1.153 | 1.890 | -0.397 | 1.153 | 1.890 | -0.397 | 0.013 | -0.001 | 0.017 | 0.000 |
| C10 | 2.024 | 1.514 | 0.696 | 2.024 | 1.514 | 0.696 | -0.009 | 0.018 | -0.002 | 0.000 |
| C11 | 3.241 | 0.748 | 0.232 | 3.241 | 0.748 | 0.232 | 0.005 | -0.004 | 0.043 | 0.000 |
| C12 | 4.134 | 0.261 | 1.189 | 4.134 | 0.261 | 1.189 | -0.020 | 0.016 | -0.022 | 0.000 |
| C13 | 5.265 | -0.447 | 0.807 | 5.265 | -0.447 | 0.807 | 0.041 | -0.027 | 0.027 | 0.000 |
| C14 | 5.521 | -0.679 | -0.542 | 5.521 | -0.679 | -0.542 | -0.030 | 0.018 | 0.004 | 0.000 |
| C15 | 4.635 | -0.199 | -1.497 | 4.635 | -0.199 | -1.497 | 0.025 | -0.001 | -0.004 | 0.000 |
| C16 | 3.500 | 0.513 | -1.114 | 3.500 | 0.513 | -1.114 | -0.002 | -0.009 | -0.027 | 0.000 |
| C17 | -2.193 | -0.848 | -0.274 | -2.193 | -0.848 | -0.274 | -0.016 | 0.031 | -0.020 | 0.000 |
| C18 | -2.809 | -1.849 | 0.461 | -2.809 | -1.849 | 0.461 | 0.007 | -0.006 | 0.004 | 0.000 |
| H19 | -5.602 | -2.485 | 2.036 | -5.602 | -2.485 | 2.036 | 0.002 | -0.002 | 0.001 | 0.000 |
| H20 | -4.177 | -3.344 | 2.072 | -4.177 | -3.344 | 2.072 | -0.011 | 0.011 | -0.010 | 0.000 |
| H21 | -5.912 | -0.515 | 0.678 | -5.912 | -0.515 | 0.678 | -0.006 | 0.000 | 0.003 | 0.000 |
| H22 | -4.815 | 1.248 | -0.631 | -4.815 | 1.248 | -0.631 | -0.005 | 0.008 | -0.001 | 0.000 |
| H23 | -2.924 | 1.834 | -2.192 | -2.924 | 1.834 | -2.192 | -0.007 | 0.000 | -0.001 | 0.000 |
| H24 | -0.662 | 2.703 | -2.105 | -0.695 | 2.626 | -2.037 | -0.828 | -1.980 | 1.777 | 0.150 |
| H25 | -0.406 | 0.882 | 0.514 | -0.406 | 0.882 | 0.514 | -0.023 | -0.001 | -0.009 | 0.000 |
| H26 | 1.494 | 0.922 | 1.455 | 1.494 | 0.922 | 1.455 | 0.000 | -0.005 | 0.009 | 0.000 |
| H27 | 2.359 | 2.436 | 1.179 | 2.359 | 2.436 | 1.179 | 0.001 | -0.013 | -0.006 | 0.000 |
| H28 | 3.939 | 0.438 | 2.239 | 3.939 | 0.438 | 2.239 | 0.000 | -0.001 | 0.001 | 0.000 |
| H29 | 5.947 | -0.818 | 1.560 | 5.947 | -0.818 | 1.560 | -0.016 | 0.011 | -0.023 | 0.000 |
| H30 | 6.401 | -1.230 | -0.841 | 6.401 | -1.230 | -0.841 | 0.004 | -0.005 | -0.006 | 0.000 |
| H31 | 4.825 | -0.373 | -2.547 | 4.825 | -0.373 | -2.547 | -0.002 | -0.003 | 0.004 | 0.000 |
| H32 | 2.813 | 0.891 | -1.857 | 2.813 | 0.891 | -1.857 | 0.002 | 0.000 | 0.007 | 0.000 |
| H33 | -1.164 | -0.977 | -0.578 | -1.164 | -0.977 | -0.578 | 0.004 | -0.005 | -0.003 | 0.000 |
| H34 | -2.253 | -2.736 | 0.736 | -2.253 | -2.736 | 0.736 | 0.003 | -0.005 | 0.002 | 0.000 |

Sum of the work: 0.150 eV. Energy above the relaxed shape: 0.168 eV